## Enthalpies of isomers of C8H10O4 (calculated, gas phase, 298.15 K, ±0.01 eV)

| isomer | relative enthalpy (eV) |
| --- | --- |
| C=C/C=C(\C(=O)O)C(=O)COC | 0.000 |
| C=C/C=C(/C(=O)O)C(=O)COC | 0.025 |